Reaction enthalpies from bond strengths, calculated (isolated molecules, 298.15 K, bond dissociation enthalpies in kJ/mol, ±2 kJ/mol):

NCC=NC(=O)Cc1cccs1 + Cl → O=C(Cl)Cc1cccs1 + N=CCN: ΔH 28.5 kJ/mol
  broken: C-N in NCC=NC(=O)Cc1cccs1 327.1, Cl-H in Cl 431.1
  formed: C-Cl in O=C(Cl)Cc1cccs1 351.3, N-H in N=CCN 378.4